Proton affinities (computed, gas phase, 298.15 K, machine-learned potential, ±0.03 eV):

CSc1cccc2ccc(C(C)C)cc12

{"ion_formed": "C[SH+]c1cccc2ccc(C(C)C)cc12", "atom": "S", "proton_affinity_ev": 8.946}

O=C(Nc1nccs1)c1ccccc1

{"ion_formed": "O=C(Nc1[nH+]ccs1)c1ccccc1", "atom": "N", "proton_affinity_ev": 9.780}
{"ion_formed": "[OH+]=C(Nc1nccs1)c1ccccc1", "atom": "O", "proton_affinity_ev": 9.516}

CN(C)c1cccc(C=COC(F)(F)F)c1

{"ion_formed": "C[NH+](C)c1cccc(C=COC(F)(F)F)c1", "atom": "N", "proton_affinity_ev": 9.665}

CC(=O)Oc1cccc(C(=O)NCBr)c1

{"ion_formed": "CC(=O)Oc1cccc(C(=[OH+])NCBr)c1", "atom": "O", "proton_affinity_ev": 9.184}
{"ion_formed": "CC(=[OH+])Oc1cccc(C(=O)NCBr)c1", "atom": "O", "proton_affinity_ev": 8.566}

CC(C)N1CCC(CN)CC1

{"ion_formed": "CC(C)N1CCC(C[NH3+])CC1", "atom": "N", "proton_affinity_ev": 9.654}

CN(C)C(=O)CCc1ccccc1

{"ion_formed": "CN(C)C(=[OH+])CCc1ccccc1", "atom": "O", "proton_affinity_ev": 9.731}

CN(C)c1nc(-c2ccccc2)cs1

{"ion_formed": "CN(C)c1[nH+]c(-c2ccccc2)cs1", "atom": "N", "proton_affinity_ev": 10.061}
{"ion_formed": "C[NH+](C)c1nc(-c2ccccc2)cs1", "atom": "N", "proton_affinity_ev": 9.316}